Computed heats of reaction (gas phase, 298.15 K, from a machine-learned potential, ±3 kJ/mol)

reaction                                                                      type                               heat of reaction (kJ/mol)  Gibbs energy of reaction (kJ/mol)
CCSc1nc(Cl)co1 + chlorine, ClCl → CCSc1nc(Cl)c(Cl)o1 + hydrogen chloride, Cl  chlorination of the aromatic ring  -103                       -101